Electron affinities of radicals (computed, isolated molecules, 298.15 K, ±2 kJ/mol)

radical: anion, electron affinity (kJ/mol)
[O]Cc1ccc(-c2ccc([N+](=O)[O-])cc2)cc1: O=[N+]([O-])c1ccc(-c2ccc(C[O-])cc2)cc1, 243.3
O=[N+]([O-])Oc1ccc([S])cc1: O=[N+]([O-])Oc1ccc([S-])cc1, 272.3
[O]B(O)c1ccc([N+](=O)[O-])cc1: O=[N+]([O-])c1ccc(B([O-])O)cc1, 367.4
[O]S(=O)(=O)Oc1ccc(F)cc1: O=S(=O)([O-])Oc1ccc(F)cc1, 498.9